# Reaction enthalpies from bond strengths, computed (gas phase, 298.15 K, bond dissociation enthalpies in kcal/mol, machine-learned potential, ±0.5 kcal/mol)

NC(=O)CC(=O)C(=O)O + hydrogen bromide, Br -> NC(=O)CC(=O)Br + formic acid, O=CO
Broken: C-C in NC(=O)CC(=O)C(=O)O 80.1, Br-H in hydrogen bromide, Br 87.2
Formed: C-Br in NC(=O)CC(=O)Br 68.6, C-H in formic acid, O=CO 98.4
ΔH = 167.3 - 167.0 = 0.3 kcal/mol

N#CC1CCN(S)C1 + hydrogen fluoride, F -> N#CC1CCN(F)C1 + hydrogen sulfide, S
Broken: N-S in N#CC1CCN(S)C1 59.4, F-H in hydrogen fluoride, F 136.3
Formed: N-F in N#CC1CCN(F)C1 68.9, S-H in hydrogen sulfide, S 90.9
ΔH = 195.7 - 159.8 = 35.9 kcal/mol

COCNCC(C)(C)C + hydrogen chloride, Cl -> COCNCC(C)(C)CCl + hydrogen, [H][H]
Broken: C-H in COCNCC(C)(C)C 101.9, Cl-H in hydrogen chloride, Cl 103.0
Formed: C-Cl in COCNCC(C)(C)CCl 85.7, H-H in hydrogen, [H][H] 104.1
ΔH = 204.9 - 189.8 = 15.1 kcal/mol

C=CC1CCC(C)CC1 + hydrogen chloride, Cl -> C=CC1CCC(Cl)CC1 + methane, C
Broken: C-C in C=CC1CCC(C)CC1 89.4, Cl-H in hydrogen chloride, Cl 103.0
Formed: C-Cl in C=CC1CCC(Cl)CC1 86.3, C-H in methane, C 104.7
ΔH = 192.4 - 191.0 = 1.4 kcal/mol